# Computed conformers of COC(=O)CC(=O)OC(C)C (gas phase, atoms numbered as in the SMILES, hydrogens last, machine-learned potential, ±0.4 kJ/mol)

| conformer | shape | relative energy (kJ/mol) |
| --- | --- | --- |
| 1 | C1-O2-C3-O4 -1°; O2-C3-C5-C6 -47°; C3-C5-C6-O7 125°; C5-C6-O8-C9 177°; C6-O8-C9-C10 157° | 0.0 |
| 2 | C1-O2-C3-O4 -5°; O2-C3-C5-C6 -78°; C3-C5-C6-O7 -7°; C5-C6-O8-C9 178°; C6-O8-C9-C10 -81° | 0.2 |
| 3 | C1-O2-C3-O4 4°; O2-C3-C5-C6 77°; C3-C5-C6-O7 6°; C5-C6-O8-C9 -180°; C6-O8-C9-C10 -81° | 0.3 |
| 4 | C1-O2-C3-O4 0°; O2-C3-C5-C6 178°; C3-C5-C6-O7 -98°; C5-C6-O8-C9 -174°; C6-O8-C9-C10 -85° | 0.3 |
| 5 | C1-O2-C3-O4 2°; O2-C3-C5-C6 55°; C3-C5-C6-O7 -136°; C5-C6-O8-C9 -180°; C6-O8-C9-C10 156° | 0.5 |